Vibrations, computed (gas phase, harmonic):

**C[C@@H](CCF)OC(=O)C[C@@H]1CO1, C8H13FO3**

Frequencies (harmonic, cm-1): 19, 33, 53, 73, 102, 114, 143, 202, 232, 246, 292, 358, 381, 409, 420, 488, 542, 598, 719, 802, 843, 866, 878, 897, 912, 964, 985, 1010, 1025, 1086, 1088, 1130, 1145, 1155, 1158, 1176, 1180, 1212, 1245, 1261, 1291, 1295, 1345, 1372, 1403, 1417, 1422, 1432, 1456, 1467, 1475, 1497, 1511, 1523, 1540, 1791, 3044, 3046, 3060, 3070, 3094, 3104, 3106, 3114, 3125, 3127, 3144, 3160, 3211
Zero-point energy: 544.8 kJ/mol
Entropy at 298.15 K (vibrations below 60 cm^-1 counted as 60): 481.4 J/(mol K)
Rotational constants (GHz): 1.829, 0.395, 0.360

**FC(F)(F)O[C@@H]1CNC[C@@]23CCC[C@@H]2CCC[C@@H]13, C13H20F3NO**

Frequencies (harmonic, cm-1): 38, 48, 64, 86, 128, 169, 170, 226, 234, 271, 276, 333, 351, 371, 397, 412, 431, 452, 464, 489, 516, 532, 599, 627, 640, 677, 694, 706, 735, 776, 823, 840, 852, 868, 886, 900, 920, 923, 962, 969, 974, 1001, 1020, 1049, 1055, 1059, 1077, 1092, 1102, 1124, 1145, 1159, 1167, 1173, 1188, 1198, 1217, 1234, 1238, 1258, 1264, 1274, 1284, 1300, 1313, 1318, 1322, 1329, 1332, 1338, 1342, 1358, 1373, 1379, 1383, 1393, 1396, 1420, 1434, 1483, 1490, 1493, 1498, 1504, 1508, 1514, 1518, 1527, 2929, 2953, 3004, 3012, 3035, 3045, 3050, 3053, 3056, 3067, 3072, 3080, 3086, 3091, 3095, 3097, 3101, 3111, 3116, 3552
Zero-point energy: 861.8 kJ/mol
Entropy at 298.15 K (vibrations below 60 cm^-1 counted as 60): 514.1 J/(mol K)
Rotational constants (GHz): 0.859, 0.278, 0.243

**FC(F)(F)O[C@@H]1CNC[C@@]23CCC[C@@H]2CCC[C@H]13, C13H20F3NO**

Frequencies (harmonic, cm-1): 24, 47, 60, 98, 114, 160, 177, 199, 204, 264, 278, 311, 334, 354, 397, 414, 430, 445, 462, 498, 520, 550, 577, 620, 639, 652, 697, 720, 727, 784, 821, 842, 844, 875, 896, 903, 915, 931, 954, 976, 990, 1002, 1025, 1038, 1055, 1068, 1072, 1089, 1098, 1120, 1139, 1153, 1172, 1184, 1190, 1198, 1218, 1235, 1239, 1248, 1260, 1264, 1290, 1300, 1310, 1317, 1323, 1326, 1332, 1338, 1348, 1362, 1375, 1379, 1388, 1395, 1403, 1410, 1438, 1481, 1487, 1494, 1496, 1499, 1509, 1512, 1519, 1524, 2959, 2977, 3017, 3020, 3026, 3028, 3037, 3048, 3055, 3063, 3069, 3075, 3075, 3080, 3086, 3088, 3104, 3107, 3122, 3556
Zero-point energy: 860.8 kJ/mol
Entropy at 298.15 K (vibrations below 60 cm^-1 counted as 60): 518.1 J/(mol K)
Rotational constants (GHz): 0.723, 0.292, 0.263

**FC(F)(F)O[C@@H]1CNC[C@@]23CCC[C@H]2CCC[C@@H]13, C13H20F3NO**

Frequencies (harmonic, cm-1): 27, 53, 66, 123, 145, 164, 182, 200, 216, 263, 270, 317, 328, 350, 391, 432, 439, 466, 480, 500, 523, 539, 582, 610, 631, 637, 663, 728, 739, 778, 830, 858, 863, 872, 881, 891, 913, 921, 937, 967, 986, 1012, 1015, 1023, 1033, 1055, 1075, 1081, 1097, 1133, 1144, 1147, 1168, 1174, 1180, 1196, 1217, 1225, 1239, 1264, 1267, 1271, 1294, 1301, 1315, 1324, 1327, 1332, 1340, 1350, 1354, 1370, 1378, 1383, 1388, 1402, 1409, 1416, 1421, 1481, 1487, 1491, 1496, 1499, 1503, 1509, 1515, 1524, 2962, 3022, 3027, 3029, 3031, 3045, 3046, 3048, 3051, 3063, 3069, 3072, 3073, 3084, 3089, 3099, 3102, 3108, 3115, 3527
Zero-point energy: 861.6 kJ/mol
Entropy at 298.15 K (vibrations below 60 cm^-1 counted as 60): 512.5 J/(mol K)
Rotational constants (GHz): 0.692, 0.297, 0.278

**FC(F)(F)O[C@@H]1CNC[C@@]23CCC[C@H]2CCC[C@H]13, C13H20F3NO**

Frequencies (harmonic, cm-1): 26, 52, 68, 125, 141, 166, 189, 198, 227, 232, 246, 293, 333, 370, 395, 421, 446, 458, 496, 520, 528, 558, 595, 619, 632, 655, 680, 730, 744, 762, 777, 802, 862, 876, 881, 888, 908, 933, 944, 949, 990, 1000, 1015, 1029, 1042, 1046, 1060, 1067, 1128, 1139, 1148, 1158, 1175, 1178, 1184, 1192, 1211, 1216, 1250, 1257, 1266, 1276, 1290, 1296, 1307, 1317, 1324, 1328, 1340, 1350, 1352, 1360, 1364, 1372, 1390, 1400, 1430, 1444, 1457, 1480, 1489, 1491, 1496, 1506, 1508, 1516, 1517, 1528, 2963, 2969, 3021, 3025, 3034, 3041, 3049, 3053, 3062, 3067, 3068, 3073, 3084, 3092, 3098, 3100, 3107, 3110, 3121, 3546
Zero-point energy: 861.8 kJ/mol
Entropy at 298.15 K (vibrations below 60 cm^-1 counted as 60): 512.9 J/(mol K)
Rotational constants (GHz): 0.702, 0.296, 0.273

**NCc1cccc(C(=O)NCc2ccccc2)c1, C15H16N2O**

Frequencies (harmonic, cm-1): 16, 22, 33, 47, 67, 99, 130, 171, 189, 232, 255, 277, 304, 348, 388, 410, 418, 421, 467, 487, 507, 519, 592, 619, 628, 673, 703, 713, 756, 764, 784, 823, 832, 859, 866, 888, 928, 938, 948, 993, 995, 1005, 1010, 1016, 1018, 1019, 1050, 1058, 1070, 1106, 1113, 1154, 1173, 1179, 1182, 1200, 1231, 1242, 1263, 1290, 1315, 1338, 1340, 1346, 1366, 1393, 1427, 1466, 1481, 1490, 1515, 1518, 1532, 1560, 1633, 1638, 1650, 1654, 1661, 1725, 2999, 3057, 3065, 3129, 3167, 3171, 3180, 3187, 3191, 3196, 3196, 3206, 3214, 3499, 3588, 3644
Zero-point energy: 743.0 kJ/mol
Entropy at 298.15 K (vibrations below 60 cm^-1 counted as 60): 540.1 J/(mol K)
Rotational constants (GHz): 0.757, 0.196, 0.177